Calculated positions (Å) and forces (eV/Å, ±0.009), one bond to hydrogen stretched or pressed. Atoms in the order of the SMILES, hydrogens last

molecule                  bond    relaxed length (Å)  length (Å)  force on H, away from its neighbour (eV/Å)  energy above the relaxed shape (eV)
CC(=O)O[C@@H](CC#N)C(F)F  C9–H18  1.089               1.307       -3.991                                      0.535

CC(=O)O[C@@H](CC#N)C(F)F

atom  x (Å)   y (Å)   z (Å)   Fx (eV/Å)  Fy (eV/Å)  Fz (eV/Å)
C1    -1.560  2.372   0.379   0.001      0.010      -0.008
C2    -0.365  1.506   0.617   -0.017     -0.012     -0.034
O3    0.439   1.621   1.502   0.021      0.002      0.019
O4    -0.291  0.525   -0.319  0.030      0.007      0.014
C5    0.825   -0.349  -0.203  -0.212     -0.091     -0.032
C6    0.586   -1.408  0.870   -0.014     0.018      -0.014
C7    -0.618  -2.192  0.597   0.015      0.012      -0.004
N8    -1.572  -2.795  0.348   -0.024     -0.020     0.010
C9    0.997   -0.951  -1.581  -2.727     -1.611     -1.408
F10   2.004   -1.860  -1.531  -0.245     0.132      -0.060
F11   1.360   0.015   -2.452  -0.131     -0.235     0.111
H12   -2.460  1.762   0.397   0.000      -0.004     0.004
H13   -1.606  3.138   1.143   -0.002     0.002      0.002
H14   -1.488  2.825   -0.608  0.003      -0.003     0.008
H15   1.722   0.216   0.048   0.014      0.000      -0.018
H16   1.444   -2.075  0.919   0.010      -0.006     0.001
H17   0.482   -0.911  1.832   0.011      0.000      -0.004
H18   -0.081  -1.539  -2.030  3.269      1.802      1.413